A relaxed molecule, calculated positions (Å). Atoms in the order of the SMILES, hydrogens last

CC(=O)O[C@H]1C=CCC[C@@H]1CO:

26
CC(=O)O[C@H]1C=CCC[C@@H]1CO
C 2.483 -0.460 -2.744
C 1.709 0.336 -1.738
O 2.001 1.453 -1.374
O 0.647 -0.343 -1.302
C -0.287 0.324 -0.408
C -1.639 -0.015 -0.962
C -2.648 -0.487 -0.233
C -2.553 -0.685 1.249
C -1.370 0.080 1.822
C -0.086 -0.158 1.027
C 1.062 0.536 1.755
O 2.346 0.304 1.217
H 1.964 -0.414 -3.700
H 3.474 -0.034 -2.855
H 2.540 -1.501 -2.440
H -0.096 1.396 -0.480
H -1.752 0.123 -2.030
H -3.581 -0.737 -0.722
H -2.454 -1.753 1.467
H -3.480 -0.362 1.724
H -1.599 1.150 1.814
H -1.206 -0.200 2.864
H 0.119 -1.232 0.985
H 0.851 1.611 1.805
H 1.087 0.162 2.780
H 2.466 0.907 0.477

Bonds of each atom but hydrogen, with their lengths:
C1: C2 1.498, H13 1.089, H14 1.084, H15 1.086
C2: C1 1.498, O3 1.211, O4 1.334
O3: C2 1.211
O4: C2 1.334, C5 1.455
C5: O4 1.455, C6 1.500, C10 1.527, H16 1.091
C6: C5 1.500, C7 1.331, H17 1.083
C7: C6 1.331, C8 1.498, H18 1.083
C8: C7 1.498, C9 1.521, H19 1.095, H20 1.091
C9: C8 1.521, C10 1.529, H21 1.094, H22 1.091
C10: C5 1.527, C9 1.529, C11 1.526, H23 1.094
C11: C10 1.526, O12 1.411, H24 1.097, H25 1.091
O12: C11 1.411, H26 0.962

Angles: C1–C2–O3 125°, C1–C2–O4 111°, O3–C2–O4 124°, C2–O4–C5 119°, O4–C5–C6 104°, O4–C5–C10 110°, C6–C5–C10 113°, C5–C6–C7 124°, C6–C7–C8 123°, C7–C8–C9 111°, C8–C9–C10 112°, C5–C10–C9 109°, C5–C10–C11 114°, C9–C10–C11 108°, C10–C11–O12 115°